Calculated isomers (gas phase, 298.15 K)

**C14H24F3NO2 (±0.3 kcal/mol)**

| isomer | ΔH relative to the lowest isomer listed (kcal/mol) |
| --- | --- |
| CC[C@H]1[C@H](N(C)C)CO[C@H]2OCCC[C@]21CC(F)(F)F | 0.0 |
| CC[C@H]1[C@H](N(C)C)CO[C@H]2OCCC[C@@]21CC(F)(F)F | 1.9 |
| CC[C@H]1[C@H](N(C)C)CO[C@@H]2OCCC[C@]21CC(F)(F)F | 2.3 |
| CC[C@H]1[C@H](N(C)C)CO[C@@H]2OCCC[C@@]21CC(F)(F)F | 3.2 |

**C8H10N4O2 (±0.2 kcal/mol)**

| isomer | ΔH relative to the lowest isomer listed (kcal/mol) |
| --- | --- |
| CC(=O)c1nnncc1[C@H](C)/C=N\O | 0.0 |
| CC(=O)c1nnncc1[C@H](C)/C=N/O | 0.2 |

**C12H18S (±0.6 kcal/mol)**

| isomer | ΔH relative to the lowest isomer listed (kcal/mol) |
| --- | --- |
| Cc1ccc(CSCC(C)C)cc1 | 0.0 |
| CC(C)(C)[C@H]1CC[C@@H]1c1cccs1 | 19.3 |

**C10H20O (±0.2 kcal/mol)**

| isomer | ΔH relative to the lowest isomer listed (kcal/mol) |
| --- | --- |
| CC[C@H]1CC[C@H](C)C[C@H]1OC | 0.0 |
| CC[C@H]1CC[C@H](C)C[C@@H]1OC | 0.1 |
| CC[C@H]1CC[C@@H](C)C[C@@H]1OC | 1.8 |
| CC[C@H]1CC[C@@H](C)C[C@H]1OC | 1.8 |

**C9H18ClNO (±0.2 kcal/mol)**

| isomer | ΔH relative to the lowest isomer listed (kcal/mol) |
| --- | --- |
| CC(C)[C@H]1CN[C@@H](C[C@H](O)Cl)C1 | 0.0 |
| CC(C)[C@H]1CN[C@H](C[C@@H](O)Cl)C1 | 0.0 |
| CC(C)[C@H]1CN[C@H](C[C@H](O)Cl)C1 | 0.8 |
| CC(C)[C@H]1CN[C@@H](C[C@@H](O)Cl)C1 | 1.4 |

**C7H12N2O2 (±0.2 kcal/mol)**

| isomer | ΔH relative to the lowest isomer listed (kcal/mol) |
| --- | --- |
| C=C[C@H](N/C=C/CC)[N+](=O)[O-] | 0.0 |
| C=C[C@H](N/C=C\CC)[N+](=O)[O-] | 1.1 |

**C2H7NO4SSi (±0.4 kcal/mol)**

| isomer | ΔH relative to the lowest isomer listed (kcal/mol) |
| --- | --- |
| C[S@](=O)CO[SiH2][N+](=O)[O-] | 0.0 |
| CS(=O)(=O)[SiH2]C[N+](=O)[O-] | 24.1 |

**C13H19F2N5OS (±0.3 kcal/mol)**

| isomer | ΔH relative to the lowest isomer listed (kcal/mol) |
| --- | --- |
| CCOC(F)(F)[C@H]1[C@@H]2CCN[C@H]2CN[C@H]1/C=N/c1csnn1 | 0.0 |
| CCOC(F)(F)[C@H]1[C@H]2CCN[C@@H]2CN[C@@H]1/C=N/c1csnn1 | 1.3 |
| CCOC(F)(F)[C@H]1[C@H]2CCN[C@H]2CN[C@H]1/C=N/c1csnn1 | 4.5 |
| CCOC(F)(F)[C@H]1[C@H]2CCN[C@H]2CN[C@H]1/C=N\c1csnn1 | 5.1 |